## Calculated geometry (gas phase, Å, at the energy minimum)

26
C10H12BrNO2
H -0.7692 -1.6220 -2.1309
H -3.0535 0.2644 1.6968
H -1.9485 -1.3748 0.2453
H 0.3974 -2.3164 -0.0412
O 4.1091 -1.3256 0.8580
C -0.4812 1.4319 -0.9174
C -1.1097 2.3672 -0.1047
C -2.3330 0.5982 0.9611
H 1.6206 -0.1029 0.2833
H -2.6798 3.8225 1.3489
H -3.5147 2.5941 2.0952
H 4.5240 -1.8478 1.5562
N -2.6311 2.8855 1.7122
H -0.8723 3.4184 -0.2060
C 2.8302 -1.7417 0.7855
C 2.0474 -0.9656 -0.2378
O 2.3831 -2.6057 1.4917
C -0.0522 -0.9476 -1.6623
C 0.9164 -1.7777 -0.8295
C -2.0441 1.9605 0.8480
C -0.7634 0.0720 -0.8120
C -1.7022 -0.3252 0.1412
H 0.2404 1.7702 -1.6506
H 0.4971 -0.4523 -2.4645
Br 1.6757 -3.1915 -1.9551
H 2.7135 -0.5880 -1.0114

Structure: Nc1ccc(C[C@@H](Br)CC(=O)O)cc1

20
C7H11NO
C -1.8667 -0.9162 2.3915
C -0.6708 -0.2331 1.7917
H 0.2550 -0.4530 -2.0909
C -0.1526 -0.7314 0.4844
H 1.7652 -0.8834 -1.2721
O 0.4898 0.3341 -0.1946
C 1.0363 -0.0790 -1.4198
C 1.7140 1.1383 -2.0280
H -1.8963 -1.0313 3.4633
H 0.5605 -1.5513 0.6329
H 0.0870 0.1205 2.4765
C -1.9949 0.4693 1.8230
H 2.4825 1.5055 -1.3499
H -2.1152 1.2902 2.5119
C 2.3254 0.8155 -3.3153
H -2.5153 0.5813 0.8834
H -0.9815 -1.1151 -0.1247
H -2.3082 -1.7301 1.8352
N 2.8018 0.5355 -4.3304
H 0.9839 1.9335 -2.1681

Structure: N#CCCOCC1CC1

21
C8H8N2O3
H 2.9568 0.8031 -1.2553
H -3.8990 -1.5717 1.4950
C -0.8081 -1.8607 -0.4179
O 1.4966 4.0739 0.1915
H -1.7511 -1.7222 -0.9429
O -3.1474 -1.5423 0.8992
C 1.2509 -0.4764 -0.8969
N 2.0746 3.1008 -0.2694
C -1.0858 -2.3637 0.9683
C 1.9562 0.7205 -0.8618
O 3.2170 3.1101 -0.7036
H -0.3038 -2.8773 1.5133
H -0.3784 2.6702 0.6431
C -0.0415 -0.5602 -0.3835
C -0.6277 0.5772 0.1787
H 1.7125 -1.3521 -1.3325
H -1.6285 0.5117 0.5829
C 1.3427 1.8291 -0.3051
N -2.1697 -2.2396 1.6294
H -0.2253 -2.6110 -0.9513
C 0.0587 1.7806 0.2188

Structure: O=[N+]([O-])c1ccc(C/C=N\O)cc1

22
C8H9BrO2S2
H 2.4266 -0.0127 -2.2646
H 2.6881 -0.9116 2.0717
C 0.1755 -0.4218 0.2239
H 3.8230 -0.1155 0.9446
O -2.8673 2.0266 0.0409
C -0.7577 0.5457 -0.1665
S -2.2413 0.9463 0.7451
C 1.5278 0.1505 -1.6873
C 3.3792 -1.0598 1.2467
C 0.5968 1.0987 -2.0818
Br -0.1055 -1.4885 1.7523
C -0.5447 1.2973 -1.3198
H 4.1643 -1.7469 1.5544
C -3.2712 -0.4718 0.5401
C 1.3373 -0.6205 -0.5372
H -4.1822 -0.2460 1.0908
H -3.4844 -0.5929 -0.5180
H 0.7618 1.6854 -2.9734
S 2.5531 -1.8463 -0.1550
H -1.2833 2.0361 -1.5924
O -1.9161 1.0928 2.1293
H -2.7797 -1.3452 0.9563

Structure: CSc1cccc(S(C)(=O)=O)c1Br

30
C12H15NO2
H -0.1685 1.2090 2.6936
H -0.0265 -0.0254 3.9661
C -0.3871 0.1667 2.9578
O 2.8303 1.6505 0.3485
H -4.0248 1.0040 -3.2625
H 3.5726 -0.2423 2.4494
O 2.8534 -0.5038 -0.2593
H -3.3784 0.9574 -0.8871
C -0.1425 -0.7034 0.7201
H -1.4683 0.0377 2.9486
H 0.3995 -0.7591 -1.9518
H 1.6900 -1.4323 3.3523
H 2.9465 1.7385 -0.6066
C -2.1920 0.1220 -3.9486
C 2.5879 0.0389 2.0703
N 0.2209 -0.7797 2.0516
C -3.0603 0.6070 -2.9779
C -1.4562 0.0713 -1.2321
C -0.9511 -0.3780 -3.5623
C -0.5835 -0.3978 -2.2241
C -2.6939 0.5823 -1.6373
C 2.7614 0.3319 0.6033
C -1.1084 0.0718 0.1915
H 0.4248 -1.3714 0.0857
C 1.6083 -1.1121 2.3141
H 1.8857 -1.9529 1.6797
H -0.2598 -0.7431 -4.3094
H 2.2818 0.9431 2.5923
H -2.4716 0.1417 -4.9922
H -1.6902 0.7277 0.8261

Structure: CN(/C=C/c1ccccc1)CCC(=O)O

30
C12H15NO2
H -0.3823 2.0306 -1.9497
H 2.4620 1.0417 2.4352
H -2.9632 1.9223 -1.3843
C -1.4695 0.4522 -0.9250
O 3.6323 -0.0122 -1.1864
H 1.5415 2.1804 -0.6706
C -0.0122 0.4989 1.8143
C -2.3286 -1.7864 -0.5456
H 2.9997 1.6053 0.8479
H -0.2471 -1.2656 -0.5242
H -0.1585 -0.5775 1.6840
H 2.3977 -1.8014 -1.8412
H -2.1428 -2.8292 -0.3273
C -1.2596 -0.9024 -0.6406
C -3.6297 -1.3396 -0.7465
H -4.8581 0.3563 -1.2242
C -3.8517 -0.0008 -1.0552
C -2.7834 0.8818 -1.1477
N 1.0070 1.0630 0.9641
H -4.4599 -2.0277 -0.6752
H 3.9229 -0.6310 1.4477
H -0.9618 0.9868 1.6095
H 2.2851 -1.2984 1.4876
C 0.7457 1.5437 -0.2997
C 2.3793 0.8701 1.3607
O 2.2951 -1.7827 -0.8802
C 2.9149 -0.5309 1.0434
C 3.0068 -0.7241 -0.4453
C -0.3469 1.3898 -1.0777
H 0.2651 0.6869 2.8524

Structure: CN(/C=C\c1ccccc1)CCC(=O)O